Computed geometry and vibrations (isolated molecules, Å, at the energy minimum)

CC(=O)[C@H]1CC[C@H]([Si](C)(C)C)C1=O, C10H18O2Si

31
CC(=O)[C@H]1CC[C@H]([Si](C)(C)C)C1=O C10H18O2Si
C 3.286 2.386 0.793
C 2.030 1.920 1.470
O 1.443 2.579 2.299
C 1.507 0.550 1.040
C 0.422 0.008 1.961
C -0.896 0.546 1.381
C -0.676 0.565 -0.140
Si -1.277 -0.995 -1.051
C -0.919 -0.806 -2.867
C -0.411 -2.507 -0.374
C -3.116 -1.137 -0.760
C 0.807 0.739 -0.319
O 1.384 0.993 -1.352
H 3.202 2.235 -0.283
H 4.121 1.776 1.142
H 3.472 3.429 1.030
H 2.362 -0.111 0.894
H 0.433 -1.081 1.931
H 0.570 0.328 2.989
H -1.748 -0.062 1.686
H -1.063 1.557 1.751
H -1.181 1.390 -0.648
H 0.146 -0.657 -3.042
H -1.241 -1.693 -3.415
H -1.445 0.055 -3.282
H 0.674 -2.409 -0.432
H -0.680 -2.696 0.666
H -0.692 -3.389 -0.953
H -3.642 -0.263 -1.145
H -3.514 -2.016 -1.271
H -3.355 -1.234 0.299

Frequencies (harmonic, cm-1): 23, 44, 71, 94, 124, 147, 151, 156, 163, 168, 191, 203, 212, 219, 252, 283, 309, 364, 449, 506, 548, 596, 625, 662, 666, 681, 690, 707, 710, 760, 774, 816, 841, 860, 866, 876, 894, 922, 967, 1015, 1033, 1051, 1067, 1114, 1152, 1182, 1198, 1221, 1242, 1279, 1289, 1292, 1299, 1326, 1350, 1357, 1398, 1456, 1458, 1460, 1468, 1472, 1476, 1476, 1486, 1489, 1515, 1753, 1775, 3025, 3028, 3030, 3042, 3051, 3061, 3068, 3080, 3103, 3106, 3109, 3111, 3112, 3116, 3116, 3126, 3131, 3165
Zero-point energy: 684 kJ/mol
Entropy at 298.15 K (vibrations below 60 cm^-1 counted as 60): 533.2 J/(mol K)
Rotational constants (GHz): 1.334, 0.440, 0.391

CC(=O)[C@H]1CC[C@@H](c2ccc(F)cc2)C1=O, C13H13FO2

29
CC(=O)[C@H]1CC[C@@H](c2ccc(F)cc2)C1=O C13H13FO2
C -2.518 1.171 2.463
C -1.766 1.649 1.255
O -0.915 2.509 1.303
C -2.112 0.955 -0.060
C -1.596 1.699 -1.288
C -0.161 1.192 -1.475
C -0.221 -0.295 -1.110
C 1.064 -0.915 -0.642
C 1.626 -1.996 -1.316
C 2.819 -2.570 -0.887
C 3.434 -2.046 0.232
F 4.586 -2.592 0.657
C 2.905 -0.977 0.933
C 1.716 -0.415 0.487
C -1.340 -0.375 -0.067
O -1.578 -1.317 0.643
H -3.560 1.478 2.372
H -2.087 1.596 3.364
H -2.502 0.082 2.497
H -3.179 0.734 -0.067
H -1.631 2.777 -1.152
H -2.207 1.438 -2.153
H 0.497 1.713 -0.781
H 0.216 1.351 -2.483
H -0.597 -0.862 -1.968
H 1.128 -2.399 -2.187
H 3.264 -3.408 -1.403
H 3.417 -0.601 1.806
H 1.296 0.424 1.028

Frequencies (harmonic, cm-1): 20, 36, 55, 77, 121, 156, 162, 185, 217, 276, 283, 358, 373, 402, 423, 454, 475, 530, 548, 558, 613, 624, 648, 672, 734, 750, 814, 829, 836, 853, 883, 891, 942, 956, 975, 978, 985, 1034, 1040, 1078, 1086, 1113, 1137, 1167, 1180, 1191, 1202, 1208, 1247, 1267, 1293, 1294, 1324, 1330, 1342, 1354, 1369, 1398, 1450, 1476, 1485, 1487, 1507, 1554, 1644, 1661, 1763, 1794, 3019, 3042, 3057, 3074, 3089, 3115, 3122, 3131, 3166, 3170, 3182, 3215, 3216
Zero-point energy: 609 kJ/mol
Entropy at 298.15 K (vibrations below 60 cm^-1 counted as 60): 499.3 J/(mol K)
Rotational constants (GHz): 1.095, 0.293, 0.275

CC(=O)C[C@H]1CC[C@@H](Br)C1=O, C8H11BrO2

22
CC(=O)C[C@H]1CC[C@@H](Br)C1=O C8H11BrO2
C -1.139 -0.556 3.259
C -0.186 -0.684 2.100
O 0.559 -1.631 1.982
C -0.213 0.440 1.087
C 0.612 0.145 -0.149
C 0.061 -0.921 -1.099
C 0.606 -0.511 -2.474
C 0.520 1.004 -2.466
Br -1.319 1.587 -2.803
C 0.797 1.385 -1.015
O 1.132 2.475 -0.629
H -0.896 -1.288 4.023
H -1.112 0.451 3.673
H -2.155 -0.731 2.902
H -1.252 0.653 0.818
H 0.162 1.343 1.578
H 1.617 -0.150 0.170
H 0.362 -1.923 -0.809
H -1.030 -0.882 -1.112
H 0.077 -0.963 -3.309
H 1.662 -0.784 -2.550
H 1.135 1.541 -3.177

Frequencies (harmonic, cm-1): 25, 47, 76, 103, 122, 146, 171, 240, 300, 320, 386, 470, 491, 529, 578, 617, 647, 694, 810, 823, 862, 887, 933, 956, 974, 1009, 1030, 1077, 1133, 1154, 1166, 1191, 1196, 1216, 1259, 1267, 1293, 1327, 1343, 1358, 1390, 1408, 1458, 1474, 1486, 1487, 1507, 1772, 1801, 3026, 3034, 3035, 3046, 3058, 3070, 3117, 3127, 3137, 3159, 3165
Zero-point energy: 466 kJ/mol
Entropy at 298.15 K (vibrations below 60 cm^-1 counted as 60): 456.8 J/(mol K)
Rotational constants (GHz): 1.481, 0.399, 0.390

CC(=O)C[C@H]1CC[C@H](C(=O)O)C1=O, C9H12O4

25
CC(=O)C[C@H]1CC[C@H](C(=O)O)C1=O C9H12O4
C 0.082 3.678 0.555
C 0.179 2.185 0.393
O 0.463 1.456 1.319
C -0.127 1.633 -0.984
C -0.015 0.122 -1.055
C 1.369 -0.498 -0.865
C 1.070 -1.912 -0.348
C -0.103 -1.721 0.610
C -0.987 -2.923 0.775
O -1.201 -3.743 -0.080
O -1.549 -2.972 1.994
C -0.891 -0.556 -0.008
O -2.023 -0.246 0.257
H 0.413 3.964 1.548
H -0.954 3.984 0.412
H 0.678 4.186 -0.203
H 0.532 2.113 -1.710
H -1.143 1.946 -1.237
H -0.421 -0.213 -2.016
H 1.947 -0.512 -1.787
H 1.928 0.061 -0.116
H 0.749 -2.559 -1.165
H 1.928 -2.375 0.133
H 0.225 -1.365 1.587
H -2.148 -3.730 1.988

Frequencies (harmonic, cm-1): 34, 40, 50, 90, 107, 117, 141, 199, 249, 266, 294, 387, 415, 453, 475, 534, 563, 588, 634, 649, 701, 718, 794, 815, 851, 906, 914, 934, 976, 996, 1011, 1054, 1076, 1129, 1141, 1163, 1180, 1205, 1206, 1252, 1270, 1304, 1307, 1331, 1348, 1372, 1386, 1406, 1424, 1446, 1474, 1486, 1500, 1513, 1770, 1794, 1818, 3023, 3040, 3047, 3065, 3071, 3080, 3084, 3117, 3118, 3130, 3166, 3764
Zero-point energy: 532 kJ/mol
Entropy at 298.15 K (vibrations below 60 cm^-1 counted as 60): 478.5 J/(mol K)
Rotational constants (GHz): 1.635, 0.490, 0.445